# Bond dissociation enthalpies (computed, isolated molecules, 298.15 K, from a machine-learned potential, ±0.6 kcal/mol)

## CCc1nc2ccc(NC(C)=O)cc2[nH]1

| bond | radicals formed | bond dissociation enthalpy (kcal/mol) |
| --- | --- | --- |
| C-C | [CH3] + [CH2]c1nc2ccc(NC(C)=O)cc2[nH]1 | 77.5 |
| C-N | CCc1nc2ccc([NH])cc2[nH]1 + C[C]=O | 81.6 |
| C-H | C[CH]c1nc2ccc(NC(C)=O)cc2[nH]1 + [H] | 86.3 |
| C-C | CCc1nc2ccc(N[C]=O)cc2[nH]1 + [CH3] | 87.8 |
| N-H | CCc1nc2ccc([N]C(C)=O)cc2[nH]1 + [H] | 93.8 |
| N-H | CCC1=Nc2ccc(NC(C)=O)cc2[N]1 + [H] | 95.2 |
| C-H | [CH2]C(=O)Nc1ccc2nc(CC)[nH]c2c1 + [H] | 97.6 |
| C-H | [CH2]Cc1nc2ccc(NC(C)=O)cc2[nH]1 + [H] | 101.2 |
| C-C | [CH2]C + CC(=O)Nc1ccc2n[c][nH]c2c1 | 108.4 |
| C-N | CCc1nc2cc[c]cc2[nH]1 + CC([NH])=O | 110.1 |
| C-H | CCc1nc2c[c]c(NC(C)=O)cc2[nH]1 + [H] | 112.9 |
| C-H | CCc1nc2ccc(NC(C)=O)[c]c2[nH]1 + [H] | 113.8 |
| C-H | CCc1nc2[c]cc(NC(C)=O)cc2[nH]1 + [H] | 114.4 |

## CCc1nc2ccc(O)cc2[nH]1

| bond | radicals formed | bond dissociation enthalpy (kcal/mol) |
| --- | --- | --- |
| C-C | [CH3] + [CH2]c1nc2ccc(O)cc2[nH]1 | 77.3 |
| O-H | CCc1nc2ccc([O])cc2[nH]1 + [H] | 82.9 |
| C-H | C[CH]c1nc2ccc(O)cc2[nH]1 + [H] | 86.2 |
| N-H | CCC1=Nc2ccc(O)cc2[N]1 + [H] | 93.3 |
| C-H | [CH2]Cc1nc2ccc(O)cc2[nH]1 + [H] | 101.2 |
| C-C | [CH2]C + Oc1ccc2n[c][nH]c2c1 | 108.3 |
| C-O | CCc1nc2cc[c]cc2[nH]1 + [OH] | 110.5 |
| C-H | CCc1nc2c[c]c(O)cc2[nH]1 + [H] | 113.5 |
| C-H | CCc1nc2[c]cc(O)cc2[nH]1 + [H] | 114.4 |
| C-H | CCc1nc2ccc(O)[c]c2[nH]1 + [H] | 114.5 |

## CCc1nc2ccc(OC(C)=O)cc2[nH]1

| bond | radicals formed | bond dissociation enthalpy (kcal/mol) |
| --- | --- | --- |
| C-O | CCc1nc2ccc([O])cc2[nH]1 + C[C]=O | 72.3 |
| C-C | [CH3] + [CH2]c1nc2ccc(OC(C)=O)cc2[nH]1 | 78.2 |
| C-H | C[CH]c1nc2ccc(OC(C)=O)cc2[nH]1 + [H] | 86.9 |
| C-C | CCc1nc2ccc(O[C]=O)cc2[nH]1 + [CH3] | 92.8 |
| N-H | CCC1=Nc2ccc(OC(C)=O)cc2[N]1 + [H] | 97.3 |
| C-H | [CH2]C(=O)Oc1ccc2nc(CC)[nH]c2c1 + [H] | 98.3 |
| C-O | CCc1nc2cc[c]cc2[nH]1 + CC([O])=O | 99.8 |
| C-H | [CH2]Cc1nc2ccc(OC(C)=O)cc2[nH]1 + [H] | 101.4 |
| C-C | [CH2]C + CC(=O)Oc1ccc2n[c][nH]c2c1 | 108.7 |
| C-H | CCc1nc2ccc(OC(C)=O)[c]c2[nH]1 + [H] | 113.9 |
| C-H | CCc1nc2[c]cc(OC(C)=O)cc2[nH]1 + [H] | 114.6 |
| C-H | CCc1nc2c[c]c(OC(C)=O)cc2[nH]1 + [H] | 114.8 |

## CCc1nc2ccc(OC)cc2[nH]1

| bond | radicals formed | bond dissociation enthalpy (kcal/mol) |
| --- | --- | --- |
| C-O | CCc1nc2ccc([O])cc2[nH]1 + [CH3] | 60.5 |
| C-C | [CH3] + [CH2]c1nc2ccc(OC)cc2[nH]1 | 77.3 |
| C-H | C[CH]c1nc2ccc(OC)cc2[nH]1 + [H] | 86.3 |
| N-H | CCC1=Nc2ccc(OC)cc2[N]1 + [H] | 92.7 |
| C-H | [CH2]Oc1ccc2nc(CC)[nH]c2c1 + [H] | 97.1 |
| C-O | CCc1nc2cc[c]cc2[nH]1 + C[O] | 101.0 |
| C-H | [CH2]Cc1nc2ccc(OC)cc2[nH]1 + [H] | 101.4 |
| C-C | [CH2]C + COc1ccc2n[c][nH]c2c1 | 108.5 |
| C-H | CCc1nc2c[c]c(OC)cc2[nH]1 + [H] | 113.2 |
| C-H | CCc1nc2ccc(OC)[c]c2[nH]1 + [H] | 113.4 |
| C-H | CCc1nc2[c]cc(OC)cc2[nH]1 + [H] | 114.3 |

## CCc1nc2ccc(S(C)(=O)=O)cc2[nH]1

| bond | radicals formed | bond dissociation enthalpy (kcal/mol) |
| --- | --- | --- |
| C-S | CCc1nc2ccc([S](=O)=O)cc2[nH]1 + [CH3] | 71.6 |
| C-C | [CH3] + [CH2]c1nc2ccc(S(C)(=O)=O)cc2[nH]1 | 79.0 |
| C-S | CCc1nc2cc[c]cc2[nH]1 + C[S](=O)=O | 84.8 |
| C-H | C[CH]c1nc2ccc(S(C)(=O)=O)cc2[nH]1 + [H] | 87.4 |
| N-H | CCC1=Nc2ccc(S(C)(=O)=O)cc2[N]1 + [H] | 101.0 |
| C-H | [CH2]Cc1nc2ccc(S(C)(=O)=O)cc2[nH]1 + [H] | 101.6 |
| C-H | [CH2]S(=O)(=O)c1ccc2nc(CC)[nH]c2c1 + [H] | 104.1 |
| C-C | [CH2]C + CS(=O)(=O)c1ccc2n[c][nH]c2c1 | 109.6 |
| C-H | CCc1nc2c[c]c(S(C)(=O)=O)cc2[nH]1 + [H] | 114.5 |
| C-H | CCc1nc2[c]cc(S(C)(=O)=O)cc2[nH]1 + [H] | 115.0 |
| C-H | CCc1nc2ccc(S(C)(=O)=O)[c]c2[nH]1 + [H] | 115.3 |

## CCc1nc2ccc(SC)cc2[nH]1

| bond | radicals formed | bond dissociation enthalpy (kcal/mol) |
| --- | --- | --- |
| C-S | CCc1nc2ccc([S])cc2[nH]1 + [CH3] | 64.6 |
| C-C | [CH3] + [CH2]c1nc2ccc(SC)cc2[nH]1 | 78.2 |
| C-S | CCc1nc2cc[c]cc2[nH]1 + C[S] | 86.0 |
| C-H | C[CH]c1nc2ccc(SC)cc2[nH]1 + [H] | 86.9 |
| N-H | CCC1=Nc2ccc(SC)cc2[N]1 + [H] | 92.8 |
| C-H | [CH2]Sc1ccc2nc(CC)[nH]c2c1 + [H] | 93.6 |
| C-H | [CH2]Cc1nc2ccc(SC)cc2[nH]1 + [H] | 101.5 |
| C-C | [CH2]C + CSc1ccc2n[c][nH]c2c1 | 108.9 |
| C-H | CCc1nc2c[c]c(SC)cc2[nH]1 + [H] | 112.4 |
| C-H | CCc1nc2ccc(SC)[c]c2[nH]1 + [H] | 113.1 |
| C-H | CCc1nc2[c]cc(SC)cc2[nH]1 + [H] | 114.3 |

## CCc1nc2ccc([N+](=O)[O-])cc2[nH]1

| bond | radicals formed | bond dissociation enthalpy (kcal/mol) |
| --- | --- | --- |
| C-N | CCc1nc2cc[c]cc2[nH]1 + O=[N+][O-] | 74.9 |
| C-C | [CH3] + [CH2]c1nc2ccc([N+](=O)[O-])cc2[nH]1 | 78.7 |
| C-H | C[CH]c1nc2ccc([N+](=O)[O-])cc2[nH]1 + [H] | 87.0 |
| C-H | [CH2]Cc1nc2ccc([N+](=O)[O-])cc2[nH]1 + [H] | 101.3 |
| N-H | CCC1=Nc2ccc([N+](=O)[O-])cc2[N]1 + [H] | 101.4 |
| C-C | [CH2]C + O=[N+]([O-])c1ccc2n[c][nH]c2c1 | 109.6 |
| C-H | CCc1nc2[c]cc([N+](=O)[O-])cc2[nH]1 + [H] | 115.2 |
| C-H | CCc1nc2c[c]c([N+](=O)[O-])cc2[nH]1 + [H] | 115.4 |
| C-H | CCc1nc2ccc([N+](=O)[O-])[c]c2[nH]1 + [H] | 116.0 |

## CCc1nc2ccccc2[nH]1

| bond | radicals formed | bond dissociation enthalpy (kcal/mol) |
| --- | --- | --- |
| C-C | [CH3] + [CH2]c1nc2ccccc2[nH]1 | 78.0 |
| C-H | C[CH]c1nc2ccccc2[nH]1 + [H] | 86.8 |
| N-H | CCC1=Nc2ccccc2[N]1 + [H] | 98.3 |
| C-H | [CH2]Cc1nc2ccccc2[nH]1 + [H] | 101.2 |
| C-C | [CH2]C + [c]1nc2ccccc2[nH]1 | 108.3 |
| C-H | CCc1nc2cc[c]cc2[nH]1 + [H] | 112.7 |
| C-H | CCc1nc2c[c]ccc2[nH]1 + [H] | 113.0 |
| C-H | CCc1nc2ccc[c]c2[nH]1 + [H] | 113.3 |
| C-H | CCc1nc2[c]cccc2[nH]1 + [H] | 114.4 |